Effects of one substituent (calculated, gas phase, 298.15 K, machine-learned potential, ±0.5 kcal/mol):

Bond dissociation enthalpy

substituent	molecule	product	bond dissociation enthalpy (kcal/mol)
allyl	C=CCCBC(=O)O	[CH2]CC=C + [BH]C(=O)O	101.7
isopropyl	CC(C)CBC(=O)O	[CH2]C(C)C + [BH]C(=O)O	102.2
trimethylsilyl	C[Si](C)(C)CBC(=O)O	[CH2][Si](C)(C)C + [BH]C(=O)O	107.7
formyl	O=CCBC(=O)O	[CH2]C=O + [BH]C(=O)O	95.5
benzyl	O=C(O)BCCc1ccccc1	[BH]C(=O)O + [CH2]Cc1ccccc1	101.9

substituent	molecule	product	bond dissociation enthalpy (kcal/mol)
ethyl	CCc1cnc(C#N)cn1	CCc1cnc(C#N)[c]n1 + [H]	108.2
methylthio	CSc1cnc(C#N)cn1	CSc1cnc(C#N)[c]n1 + [H]	109.0
dimethylamino	CN(C)c1cnc(C#N)cn1	CN(C)c1cnc(C#N)[c]n1 + [H]	107.8
cyclopropyl	N#Cc1cnc(C2CC2)cn1	N#Cc1[c]nc(C2CC2)cn1 + [H]	108.3
hydroxy	N#Cc1cnc(O)cn1	N#Cc1[c]nc(O)cn1 + [H]	109.9

Hydrogenation of the C=O bond with [H][H]

substituent	molecule	product	reaction enthalpy (kcal/mol)
methoxycarbonyl	COC(=O)CC(=O)c1cccc(C(=O)O)c1	COC(=O)CC(O)c1cccc(C(=O)O)c1	-16.7
acetoxy	CC(=O)OCC(=O)c1cccc(C(=O)O)c1	CC(=O)OCC(O)c1cccc(C(=O)O)c1	-15.7
carbamoyl	NC(=O)CC(=O)c1cccc(C(=O)O)c1	NC(=O)CC(O)c1cccc(C(=O)O)c1	-15.5
amino	NCC(=O)c1cccc(C(=O)O)c1	NCC(O)c1cccc(C(=O)O)c1	-15.3
methylthio	CSCC(=O)c1cccc(C(=O)O)c1	CSCC(O)c1cccc(C(=O)O)c1	-14.9